## Computed bonds broken and formed (isolated molecules, 298.15 K, bond dissociation enthalpies in kcal/mol, ±0.5 kcal/mol)

O=[N+]([O-])C1CCN1 + Cl -> O=[N+]([O-])C1CC(Cl)N1 + [H][H]; broken C-H in O=[N+]([O-])C1CCN1 97.9, Cl-H in Cl 103.0; formed C-Cl in O=[N+]([O-])C1CC(Cl)N1 84.6, H-H in [H][H] 104.1; ΔH 200.9 - 188.7 = 12.2 kcal/mol